**Calculated geometry and vibrations (gas phase, Å, at the energy minimum)**

O=C(O/C=N/O)[C@@]1(OCc2cnnnc2)OC[C@H]2CCCS[C@H]21, C13H16N4O5S:

39
O=C(O/C=N/O)[C@@]1(OCc2cnnnc2)OC[C@H]2CCCS[C@H]21
O 1.38 -1.06 2.29
C 1.14 -0.53 1.25
O 2.04 0.17 0.51
C 3.33 0.18 0.98
N 4.18 0.72 0.22
O 5.44 0.68 0.82
C -0.22 -0.53 0.54
O -1.17 -1.13 1.38
C -1.53 -0.36 2.53
C -2.70 0.53 2.24
C -3.83 0.07 1.57
N -4.87 0.86 1.29
N -4.84 2.13 1.67
N -3.81 2.63 2.32
C -2.76 1.86 2.60
O -0.55 0.79 0.24
C -1.30 0.78 -0.99
C -0.59 -0.26 -1.85
C 0.62 0.35 -2.55
C 1.51 -0.70 -3.21
C 2.21 -1.55 -2.16
S 1.06 -2.50 -1.14
C -0.27 -1.33 -0.79
H 3.52 -0.26 1.95
H 6.00 1.12 0.17
H -1.79 -1.09 3.30
H -0.69 0.23 2.89
H -3.91 -0.95 1.22
H -1.94 2.35 3.11
H -1.26 1.79 -1.40
H -2.34 0.50 -0.78
H -1.27 -0.69 -2.59
H 0.25 1.05 -3.30
H 1.21 0.92 -1.84
H 0.92 -1.34 -3.87
H 2.27 -0.20 -3.81
H 2.83 -2.31 -2.62
H 2.85 -0.92 -1.54
H -1.14 -1.98 -0.67

Vibrational wavenumbers, cm⁻¹: 15, 21, 40, 46, 56, 67, 89, 97, 116, 142, 162, 171, 177, 211, 257, 281, 310, 319, 331, 339, 365, 366, 375, 385, 389, 405, 407, 451, 496, 512, 591, 636, 648, 673, 675, 705, 729, 737, 786, 808, 840, 848, 862, 895, 919, 929, 934, 955, 962, 969, 987, 1000, 1006, 1031, 1040, 1050, 1057, 1066, 1085, 1093, 1098, 1111, 1139, 1157, 1167, 1178, 1196, 1224, 1254, 1259, 1267, 1271, 1278, 1286, 1308, 1308, 1338, 1348, 1364, 1380, 1382, 1390, 1392, 1412, 1418, 1432, 1479, 1488, 1497, 1501, 1520, 1579, 1625, 1713, 1831, 3032, 3036, 3039, 3065, 3065, 3067, 3080, 3082, 3092, 3117, 3128, 3130, 3182, 3187, 3210, 3850
Zero-point energy: 188.5 kcal/mol
Entropy at 298.15 K (vibrations below 60 cm^-1 counted as 60): 632.1 J/(mol K)
Rotational constants (GHz): 0.417, 0.158, 0.138

O=C(O/C=N/O)[C@@H]1CCCSC1, C7H11NO3S:

23
O=C(O/C=N/O)[C@@H]1CCCSC1
O 0.13 1.68 1.59
C -0.42 0.91 0.85
O -1.61 0.30 1.15
C -2.15 0.57 2.37
N -3.28 0.05 2.61
O -3.69 0.41 3.90
C 0.08 0.45 -0.49
C 0.58 -1.00 -0.37
C 1.04 -1.57 -1.70
C 2.19 -0.77 -2.31
S 1.71 0.94 -2.65
C 1.17 1.38 -0.99
H -1.59 1.21 3.04
H -4.54 -0.02 3.97
H -0.77 0.46 -1.18
H 1.40 -1.02 0.35
H -0.22 -1.62 0.04
H 0.21 -1.59 -2.40
H 1.37 -2.60 -1.55
H 3.05 -0.76 -1.64
H 2.50 -1.19 -3.26
H 0.81 2.41 -1.05
H 2.02 1.37 -0.31

Vibrational wavenumbers, cm⁻¹: 26, 61, 65, 77, 142, 182, 203, 252, 281, 334, 341, 362, 384, 402, 422, 482, 604, 684, 690, 753, 798, 824, 846, 885, 927, 938, 962, 990, 1039, 1069, 1079, 1104, 1121, 1154, 1202, 1216, 1250, 1272, 1280, 1296, 1323, 1337, 1375, 1388, 1396, 1432, 1470, 1472, 1485, 1502, 1716, 1813, 3023, 3036, 3039, 3056, 3064, 3084, 3098, 3110, 3120, 3209, 3852
Zero-point energy: 114.9 kcal/mol
Entropy at 298.15 K (vibrations below 60 cm^-1 counted as 60): 465.5 J/(mol K)
Rotational constants (GHz): 2.328, 0.326, 0.301

O=C(O/C=N\O)[C@@H]1CCCSC1, C7H11NO3S:

23
O=C(O/C=N\O)[C@@H]1CCCSC1
O -0.80 1.41 1.95
C -0.84 0.53 1.13
O -1.43 -0.69 1.37
C -1.98 -0.87 2.60
N -2.50 -1.98 2.96
O -2.41 -2.94 1.95
C -0.27 0.56 -0.26
C 0.91 -0.42 -0.34
C 1.51 -0.49 -1.75
C 2.02 0.86 -2.23
S 0.71 2.10 -2.33
C 0.14 1.98 -0.62
H -1.97 -0.04 3.29
H -2.84 -3.69 2.37
H -1.05 0.22 -0.94
H 0.58 -1.41 -0.03
H 1.69 -0.09 0.36
H 0.75 -0.85 -2.44
H 2.33 -1.20 -1.75
H 2.81 1.23 -1.58
H 2.43 0.79 -3.24
H -0.70 2.67 -0.53
H 0.92 2.33 0.05

Vibrational wavenumbers, cm⁻¹: 22, 58, 76, 81, 150, 182, 210, 266, 291, 315, 348, 371, 415, 447, 489, 573, 663, 690, 709, 754, 803, 843, 849, 885, 887, 935, 948, 963, 1016, 1069, 1078, 1103, 1116, 1144, 1174, 1216, 1250, 1270, 1296, 1320, 1327, 1338, 1374, 1388, 1396, 1402, 1470, 1472, 1486, 1502, 1730, 1816, 3021, 3034, 3039, 3052, 3061, 3083, 3101, 3110, 3120, 3258, 3843
Zero-point energy: 115.4 kcal/mol
Entropy at 298.15 K (vibrations below 60 cm^-1 counted as 60): 459.4 J/(mol K)
Rotational constants (GHz): 1.864, 0.378, 0.334